Calculated bond strengths of O=C(O)CCC(O)C(=O)O (gas phase, 298.15 K, machine-learned potential, ±0.02 eV)

{"bond": "C-O", "radicals_formed": "O=[C]CCC(O)C(=O)O + [OH] (hydroxyl radical)", "bond_dissociation_enthalpy_ev": 4.764}
{"bond": "C-C", "radicals_formed": "O=[C]O + [CH2]CC(O)C(=O)O", "bond_dissociation_enthalpy_ev": 4.053}
{"bond": "C-C", "radicals_formed": "[CH2]C(=O)O + [CH2]C(O)C(=O)O", "bond_dissociation_enthalpy_ev": 3.817}
{"bond": "C-C", "radicals_formed": "[CH2]CC(=O)O + O=C(O)[CH]O", "bond_dissociation_enthalpy_ev": 3.302}
{"bond": "C-O", "radicals_formed": "O=C(O)[CH]CCC(=O)O + [OH] (hydroxyl radical)", "bond_dissociation_enthalpy_ev": 3.906}
{"bond": "C-C", "radicals_formed": "O=C(O)CC[CH]O + O=[C]O", "bond_dissociation_enthalpy_ev": 3.771}
{"bond": "C-O", "radicals_formed": "O=[C]C(O)CCC(=O)O + [OH] (hydroxyl radical)", "bond_dissociation_enthalpy_ev": 4.784}
{"bond": "O-H", "radicals_formed": "[O]C(=O)CCC(O)C(=O)O + [H] (hydrogen atom)", "bond_dissociation_enthalpy_ev": 4.785}
{"bond": "C-H", "radicals_formed": "O=C(O)[CH]CC(O)C(=O)O + [H] (hydrogen atom)", "bond_dissociation_enthalpy_ev": 4.110}
{"bond": "C-H", "radicals_formed": "O=C(O)C[CH]C(O)C(=O)O + [H] (hydrogen atom)", "bond_dissociation_enthalpy_ev": 4.298}
{"bond": "C-H", "radicals_formed": "O=C(O)CC[C](O)C(=O)O + [H] (hydrogen atom)", "bond_dissociation_enthalpy_ev": 3.602}
{"bond": "O-H", "radicals_formed": "[O]C(CCC(=O)O)C(=O)O + [H] (hydrogen atom)", "bond_dissociation_enthalpy_ev": 4.749}
{"bond": "O-H", "radicals_formed": "[O]C(=O)C(O)CCC(=O)O + [H] (hydrogen atom)", "bond_dissociation_enthalpy_ev": 4.850}